## Enthalpies of homolysis, calculated (isolated molecules, 298.15 K, ±0.5 kcal/mol)

### FC(F)(F)c1ccc(CCS)cc1

bond: radicals formed; enthalpy of homolysis (kcal/mol)
C-F: [F] (fluorine atom) + F[C](F)c1ccc(CCS)cc1; 119.4
C-C: F[C](F)F + SCCc1cc[c]cc1; 110.8
C-C: FC(F)(F)c1cc[c]cc1 + [CH2]CS; 103.0
C-C: [CH2]c1ccc(C(F)(F)F)cc1 + [CH2]S; 71.9
C-S: [CH2]Cc1ccc(C(F)(F)F)cc1 + [SH] (sulfanyl radical); 75.6
C-H: FC(F)(F)c1[c]cc(CCS)cc1 + [H] (hydrogen atom); 114.1
C-H: FC(F)(F)c1c[c]c(CCS)cc1 + [H] (hydrogen atom); 113.0
C-H: FC(F)(F)c1ccc([CH]CS)cc1 + [H] (hydrogen atom); 87.9
C-H: FC(F)(F)c1ccc(C[CH]S)cc1 + [H] (hydrogen atom); 94.0
S-H: FC(F)(F)c1ccc(CC[S])cc1 + [H] (hydrogen atom); 87.8

### FC(F)CCC1CO1

C-F: [F] (fluorine atom) + F[CH]CCC1CO1; 121.5
C-C: F[CH]F + [CH2]CC1CO1; 96.3
C-C: [CH2]C(F)F + [CH2]C1CO1; 90.0
C-C: [CH2]CC(F)F + [CH]1CO1; 96.4
C-H: F[C](F)CCC1CO1 + [H] (hydrogen atom); 101.4
C-H: FC(F)[CH]CC1CO1 + [H] (hydrogen atom); 101.6
C-H: FC(F)C[CH]C1CO1 + [H] (hydrogen atom); 97.4
C-H: FC(F)CC[C]1CO1 + [H] (hydrogen atom); 102.8
C-H: FC(F)CCC1[CH]O1 + [H] (hydrogen atom); 104.1